A relaxed molecule, calculated positions (Å). Atoms in no particular order

atom x y z
H1 1.159 -2.260 -0.545
H2 -2.965 -3.046 -1.386
C3 1.222 0.199 1.617
O4 -0.967 1.880 1.392
C5 -0.011 -0.544 -1.080
H6 -1.441 0.944 -1.673
C7 -2.142 -2.350 -1.301
H8 -0.869 3.567 -0.121
C9 1.123 0.432 -0.921
H10 0.297 -0.367 1.736
C11 -2.340 -0.999 -1.565
C12 1.137 1.153 0.443
C13 -1.281 -0.105 -1.458
H14 2.018 -0.536 1.459
C15 1.519 0.899 2.916
H16 1.082 1.186 -1.708
H17 1.456 0.270 3.821
O18 1.826 2.063 3.001
C19 -0.880 -2.802 -0.935
H20 2.073 -0.094 -1.025
C21 -0.079 2.036 0.596
H22 1.999 1.822 0.455
H23 -3.318 -0.642 -1.855
O24 -0.076 3.047 -0.299
H25 -0.715 -3.851 -0.736
C26 0.175 -1.902 -0.826

SMILES: O=CC[C@@H](Cc1ccccc1)C(=O)O